# Bond strengths (calculated, isolated molecules, 298.15 K, some bonds left out, ±2 kJ/mol)

## COC(=O)c1ccncc1C(C)(C)C

bond: radicals formed | bond dissociation enthalpy (kJ/mol)
C-H: COC(=O)c1[c]cncc1C(C)(C)C + [H] | 474
C-H: COC(=O)c1c[c]ncc1C(C)(C)C + [H] | 451
C-H: COC(=O)c1ccn[c]c1C(C)(C)C + [H] | 439
C-H: [CH2]C(C)(C)c1cnccc1C(=O)OC + [H] | 420
C-H: [CH2]OC(=O)c1ccncc1C(C)(C)C + [H] | 417
C-C: CO[C]=O + CC(C)(C)c1[c]ccnc1 | 412
C-O: C[O] + CC(C)(C)c1cnccc1[C]=O | 405
C-C: COC(=O)c1[c]cncc1 + C[C](C)C | 393
C-O: [CH3] + CC(C)(C)c1cnccc1C([O])=O | 365
C-C: COC(=O)c1ccncc1[C](C)C + [CH3] | 311

## COC(=O)c1ccncc1C(C)=O

C-H: COC(=O)c1[c]cncc1C(C)=O + [H] | 479
C-H: COC(=O)c1c[c]ncc1C(C)=O + [H] | 452
C-H: COC(=O)c1ccn[c]c1C(C)=O + [H] | 444
C-C: CO[C]=O + CC(=O)c1[c]ccnc1 | 421
C-H: [CH2]OC(=O)c1ccncc1C(C)=O + [H] | 419
C-H: [CH2]C(=O)c1cnccc1C(=O)OC + [H] | 401
C-C: COC(=O)c1[c]cncc1 + C[C]=O | 393
C-O: [CH3] + CC(=O)c1cnccc1C([O])=O | 375
C-C: COC(=O)c1ccncc1[C]=O + [CH3] | 349